Computed conformers (isolated molecules, atoms numbered as in the SMILES, hydrogens last, ±0.1 kcal/mol):

N#C[C@H]1COCC[C@H]1/C=C\[C@H]1C[C@@H]2CCCO[C@@H]2CS1:

conformer	shape	energy above the lowest (kcal/mol)
1	C7-C8-C9-C10 -83°; C9-C10-C11-C12 141°; C2 on C3 equatorial; C9 on C8 axial; C10 on C11 equatorial; C14 on C13 axial; O17 on C18 equatorial; C12 on C13 equatorial; C19 on C18 axial	0.00
2	C7-C8-C9-C10 -130°; C9-C10-C11-C12 158°	0.14
3	C7-C8-C9-C10 -117°; C9-C10-C11-C12 -66°; C2 on C3 equatorial; C9 on C8 axial; C10 on C11 equatorial; C14 on C13 axial; O17 on C18 equatorial; C12 on C13 equatorial; C19 on C18 axial	0.57
4	C7-C8-C9-C10 -29°; C9-C10-C11-C12 166°; C2 on C3 equatorial; C9 on C8 axial; C10 on C11 equatorial; C14 on C13 axial; O17 on C18 equatorial; C12 on C13 equatorial; C19 on C18 axial	2.03

COCC(OC)(OC)B(O)O:

conformer	shape	energy above the lowest (kcal/mol)
1	C1-O2-C3-C4 -175°; O2-C3-C4-O5 -57°; C3-C4-O5-C6 -51°; C3-C4-O7-C8 -172°; C3-C4-B9-O10 -119°; hydrogen bond O10-H···O5 2.10 Å	0.00
2	C1-O2-C3-C4 177°; O2-C3-C4-O5 179°; C3-C4-O5-C6 -180°; C3-C4-O7-C8 50°; C3-C4-B9-O10 -73°; hydrogen bond O11-H···O7 2.19 Å	1.40
3	C1-O2-C3-C4 77°; O2-C3-C4-O5 -88°; C3-C4-O5-C6 178°; C3-C4-O7-C8 58°; C3-C4-B9-O10 93°; hydrogen bond O10-H···O7 2.17 Å	2.61

NN[C@H]1CCCO1:

conformer	shape	energy above the lowest (kcal/mol)
1	H8-N1-N2-C3 31°; N1-N2-C3-C4 -167°	0.00
2	H8-N1-N2-C3 88°; N1-N2-C3-C4 -70°	0.18
3	H8-N1-N2-C3 86°; N1-N2-C3-C4 -66°	0.22
4	H8-N1-N2-C3 -165°; N1-N2-C3-C4 179°	0.79
5	H8-N1-N2-C3 -166°; N1-N2-C3-C4 -178°	1.30

C=CC/C=C/C(=C)N:

conformer	shape	energy above the lowest (kcal/mol)
1	C1-C2-C3-C4 -117°; C2-C3-C4-C5 -118°; C4-C5-C6-C7 171°; C5-C6-N8-H18 -42°	0.00
2	C1-C2-C3-C4 -9°; C2-C3-C4-C5 118°; C4-C5-C6-C7 -172°; C5-C6-N8-H18 169°	0.26
3	C1-C2-C3-C4 119°; C2-C3-C4-C5 -11°; C4-C5-C6-C7 -170°; C5-C6-N8-H18 170°	0.33
4	C1-C2-C3-C4 -117°; C2-C3-C4-C5 121°; C4-C5-C6-C7 -171°; C5-C6-N8-H18 43°	0.52
5	C1-C2-C3-C4 -118°; C2-C3-C4-C5 -116°; C4-C5-C6-C7 -39°; C5-C6-N8-H18 -170°	2.24

NN[C@]1(S(N)(=O)=O)[C@H]2CCC[C@H]2CN1/C=N/O:

conformer	shape	energy above the lowest (kcal/mol)
1	H18-N1-N2-C3 -15°; N1-N2-C3-S4 53°; N2-C3-S4-N5 37°; C3-S4-N5-H21 -74°; C13-N14-C15-N16 -175°; hydrogen bond N1-H···O7 2.12 Å; hydrogen bond N5-H···N16 2.01 Å	0.00
2	H18-N1-N2-C3 -38°; N1-N2-C3-S4 -89°; N2-C3-S4-N5 -65°; C3-S4-N5-H21 -146°; C13-N14-C15-N16 -6°; hydrogen bond N1-H···O7 2.30 Å	0.77
3	H18-N1-N2-C3 -156°; N1-N2-C3-S4 -178°; N2-C3-S4-N5 164°; C3-S4-N5-H21 136°; C13-N14-C15-N16 1°	1.10
4	H18-N1-N2-C3 94°; N1-N2-C3-S4 60°; N2-C3-S4-N5 45°; C3-S4-N5-H21 128°; C13-N14-C15-N16 10°; hydrogen bond N1-H···O6 2.10 Å	1.75
5	H18-N1-N2-C3 -91°; N1-N2-C3-S4 59°; N2-C3-S4-N5 137°; C3-S4-N5-H21 145°; C13-N14-C15-N16 -168°; hydrogen bond N1-H···O7 2.29 Å	3.48

NN[C@]1(S(N)(=O)=O)[C@H]2CCC[C@@H]2CN1/C=N\O:

conformer	shape	energy above the lowest (kcal/mol)
1	H18-N1-N2-C3 147°; N1-N2-C3-S4 175°; N2-C3-S4-N5 69°; C3-S4-N5-H21 68°; C13-N14-C15-N16 33°; hydrogen bond N2-H···O6 2.25 Å	0.00
2	H18-N1-N2-C3 158°; N1-N2-C3-S4 82°; N2-C3-S4-N5 67°; C3-S4-N5-H21 92°; C13-N14-C15-N16 41°; hydrogen bond N1-H···O7 2.29 Å	0.80
3	H18-N1-N2-C3 32°; N1-N2-C3-S4 -176°; N2-C3-S4-N5 52°; C3-S4-N5-H21 113°; C13-N14-C15-N16 -9°	3.27
4	H18-N1-N2-C3 84°; N1-N2-C3-S4 -171°; N2-C3-S4-N5 -50°; C3-S4-N5-H21 -122°; C13-N14-C15-N16 -5°	3.42
5	H18-N1-N2-C3 36°; N1-N2-C3-S4 -179°; N2-C3-S4-N5 47°; C3-S4-N5-H21 63°; C13-N14-C15-N16 -161°; hydrogen bond N2-H···O17 2.00 Å	4.96